Tautomers (computed, gas phase, 298.15 K, ±1.4 to 3 kJ/mol)

| tautomer A | tautomer B | ΔH (A to B) (kJ/mol) | ΔG (A to B) (kJ/mol) | B at equilibrium (%) |
| --- | --- | --- | --- | --- |
| CCCC(=O)SC | CCC=C(O)SC | 83 | 82 | <1 |
| CCCC(=O)SC[N+](=O)[O-] | CCCC(=O)SC=[N+]([O-])O | 48 | 46 | <1 |
| CCCC(=O)SC[N+](=O)[O-] | CCC=C(O)SC=[N+]([O-])O | 113 | 113 | <1 |
| CCCC(=O)SC[N+](=O)[O-] | CCC=C(O)SC[N+](=O)[O-] | 66 | 67 | <1 |
| CCCSC(=O)CC(=O)O | CCCSC(O)=CC(=O)O | 21 | 24 | <1 |
| CCCSC(=O)CC(=O)O | CCCSC(=O)C=C(O)O | 28 | 31 | <1 |
| CCCSC(=O)CS | CCCSC(O)=CS | 67 | 68 | <1 |
| CCCSC(=O)CS | CCCSC(O)C=S | 85 | 87 | <1 |
| CCSC(=O)CCc1ccccc1 | CCSC(O)=CCc1ccccc1 | 81 | 78 | <1 |
| COC(=O)CC(=O)SCCC(=O)O | COC(=O)C=C(O)SCCC(=O)O | 23 | 27 | <1 |
| COC(=O)CC(=O)SCCC(=O)O | COC(O)=CC(=O)SCCC(=O)O | 33 | 37 | <1 |
| COC(=O)CC(=O)SCCC(=O)O | COC(=O)C=C(O)SCC=C(O)O | 130 | 132 | <1 |
| COC(=O)CC(=O)SCCC(=O)O | COC(=O)CC(=O)SCC=C(O)O | 84 | 86 | <1 |
| COC(=O)CSC(=O)CC(F)F | COC(O)=CSC(=O)CC(F)F | 108 | 108 | <1 |
| COC(=O)CSC(=O)CC(F)F | COC(=O)CSC(O)=CC(F)F | 61 | 63 | <1 |
| COC(=O)CSC(=O)CC(F)F | COC(O)=CSC(O)=CC(F)F | 165 | 167 | <1 |
| COC(=O)CSC(=O)COC(F)(F)F | COC(=O)CSC(O)=COC(F)(F)F | 57 | 58 | <1 |
| COC(=O)CSC(=O)COC(F)(F)F | COC(O)=CSC(O)=COC(F)(F)F | 153 | 151 | <1 |
| COC(=O)CSC(=O)COC(F)(F)F | COC(O)=CSC(=O)COC(F)(F)F | 95 | 96 | <1 |
| COC(=O)CSC(=O)Cc1ccc(C)cc1 | COC(=O)CSC(O)=Cc1ccc(C)cc1 | 50 | 51 | <1 |
| COC(=O)CSC(=O)Cc1ccc(C)cc1 | COC(O)=CSC(=O)Cc1ccc(C)cc1 | 91 | 91 | <1 |
| COC(=O)CSC(=O)Cc1ccc(C)cc1 | COC(O)=CSC(O)=Cc1ccc(C)cc1 | 146 | 146 | <1 |
| COCC(=O)SCC(=O)O | COC=C(O)SC=C(O)O | 145 | 143 | <1 |
| COCC(=O)SCC(=O)O | COCC(=O)SC=C(O)O | 88 | 90 | <1 |
| COCC(=O)SCC(=O)O | COC=C(O)SCC(=O)O | 67 | 68 | <1 |
| COCCC(=O)SCCCO | COCC=C(O)SCCCO | 86 | 81 | <1 |